**Computed conformers (gas phase, atoms numbered as in the SMILES, hydrogens last, from a machine-learned potential, ±0.1 kcal/mol)**

O[C@@H]([C@@H]1OC[C@@H]2CC[C@H]21)C(F)(F)F

conformer: shape | energy above the lowest (kcal/mol)
1: H14-O1-C2-C3 -43°; O1-C2-C3-O4 45°; O1-C2-C10-F11 -61°; hydrogen bond O1-H···O4 2.11 Å | 0.00
2: H14-O1-C2-C3 43°; O1-C2-C3-O4 -54°; O1-C2-C10-F11 -66°; hydrogen bond O1-H···O4 2.17 Å | 0.31
3: H14-O1-C2-C3 172°; O1-C2-C3-O4 -71°; O1-C2-C10-F11 170° | 2.61
4: H14-O1-C2-C3 175°; O1-C2-C3-O4 -158°; O1-C2-C10-F11 -176° | 3.56
5: H14-O1-C2-C3 177°; O1-C2-C3-O4 60°; O1-C2-C10-F11 177° | 3.82

O[C@@H]([C@H]1OC[C@@H]2CC[C@@H]21)C(F)(F)F

1: H14-O1-C2-C3 173°; O1-C2-C3-O4 -83°; O1-C2-C10-F11 172° | 0.00
2: H14-O1-C2-C3 46°; O1-C2-C3-O4 -59°; O1-C2-C10-F11 60°; hydrogen bond O1-H···O4 2.24 Å | 0.49
3: H14-O1-C2-C3 -179°; O1-C2-C3-O4 170°; O1-C2-C10-F11 47° | 0.52
4: H14-O1-C2-C3 -180°; O1-C2-C3-O4 171°; O1-C2-C10-F11 47° | 0.52
5: H14-O1-C2-C3 -61°; O1-C2-C3-O4 -77°; O1-C2-C10-F11 -63° | 1.12

O[C@@H](C1OCCCO1)[C@@]12NCCC[C@@H]1CCN2

1: H18-O1-C2-C3 -100°; O1-C2-C3-O4 -156°; O1-C2-C9-N10 -44°; C2 on C3 equatorial; C2 on C9 equatorial; N17 on C9 axial; C15 on C14 equatorial; hydrogen bond O1-H···N10 1.99 Å; hydrogen bond N10-H···O8 2.12 Å | 0.00
2: H18-O1-C2-C3 -84°; O1-C2-C3-O4 -76°; O1-C2-C9-N10 -64°; C2 on C3 equatorial; C2 on C9 equatorial; N17 on C9 axial; C15 on C14 equatorial; hydrogen bond O1-H···N10 2.27 Å; hydrogen bond N17-H···O8 2.04 Å | 3.11
3: H18-O1-C2-C3 47°; O1-C2-C3-O4 -60°; O1-C2-C9-N10 -80°; C2 on C3 equatorial; C2 on C9 equatorial; N17 on C9 axial; C15 on C14 equatorial; hydrogen bond O1-H···O4 2.21 Å; hydrogen bond N17-H···O8 2.23 Å | 4.28
4: H18-O1-C2-C3 -157°; O1-C2-C3-O4 176°; O1-C2-C9-N10 49°; hydrogen bond O1-H···N10 1.97 Å | 5.38
5: H18-O1-C2-C3 46°; O1-C2-C3-O4 -54°; O1-C2-C9-N10 166°; hydrogen bond O1-H···O4 2.12 Å; hydrogen bond N10-H···O8 2.07 Å | 5.78

O[C@@H](C1OCCCO1)[C@@]12NCCC[C@H]1CCN2

1: H18-O1-C2-C3 40°; O1-C2-C3-O4 65°; O1-C2-C9-N10 -61°; C2 on C3 equatorial; C2 on C9 axial; N17 on C9 equatorial; C15 on C14 equatorial; hydrogen bond O1-H···O8 2.16 Å; hydrogen bond N10-H···O4 2.11 Å | 0.00
2: H18-O1-C2-C3 20°; O1-C2-C3-O4 -11°; O1-C2-C9-N10 -54°; C2 on C3 equatorial; C2 on C9 axial; N17 on C9 equatorial; C15 on C14 equatorial; hydrogen bond O1-H···O4 1.91 Å | 2.99
3: H18-O1-C2-C3 -42°; O1-C2-C3-O4 172°; O1-C2-C9-N10 -88°; C2 on C3 equatorial; C2 on C9 axial; N17 on C9 equatorial; C15 on C14 equatorial; hydrogen bond O1-H···O8 2.08 Å | 5.12
4: H18-O1-C2-C3 -85°; O1-C2-C3-O4 56°; O1-C2-C9-N10 69°; hydrogen bond O1-H···N17 2.09 Å | 5.23
5: H18-O1-C2-C3 -37°; O1-C2-C3-O4 43°; O1-C2-C9-N10 -70°; hydrogen bond O1-H···O4 2.05 Å | 6.40

O[C@@H](C1OCCCO1)[C@]12NCCC[C@H]1CCN2

1: H18-O1-C2-C3 -93°; O1-C2-C3-O4 -154°; O1-C2-C9-N10 -170°; hydrogen bond O1-H···N17 2.02 Å; hydrogen bond N17-H···O8 2.28 Å | 0.00
2: H18-O1-C2-C3 -24°; O1-C2-C3-O4 -79°; O1-C2-C9-N10 174°; C2 on C3 equatorial; C2 on C9 axial; N17 on C9 equatorial; C15 on C14 axial; hydrogen bond O1-H···O8 2.02 Å; hydrogen bond N17-H···O8 2.17 Å | 0.06
3: H18-O1-C2-C3 44°; O1-C2-C3-O4 -52°; O1-C2-C9-N10 165°; hydrogen bond O1-H···O4 2.11 Å; hydrogen bond N10-H···O8 2.10 Å | 1.85
4: H18-O1-C2-C3 -170°; O1-C2-C3-O4 -171°; O1-C2-C9-N10 -63°; hydrogen bond O1-H···N17 2.04 Å | 2.92
5: H18-O1-C2-C3 41°; O1-C2-C3-O4 -173°; O1-C2-C9-N10 -72°; hydrogen bond O1-H···O8 2.10 Å; hydrogen bond N17-H···O1 2.09 Å | 2.93

O[C@@H](/C=C\c1ccc(CNc2ncncn2)cc1)c1ccn[nH]1

1: H24-O1-C2-C3 -171°; O1-C2-C3-C4 -166°; C3-C4-C5-C6 60°; C7-C8-C9-N10 -155°; C8-C9-N10-C11 68° | 0.00
2: H24-O1-C2-C3 -46°; O1-C2-C3-C4 -90°; C3-C4-C5-C6 -147°; C7-C8-C9-N10 -62°; C8-C9-N10-C11 140° | 0.45
3: H24-O1-C2-C3 22°; O1-C2-C3-C4 -100°; C3-C4-C5-C6 36°; C7-C8-C9-N10 -80°; C8-C9-N10-C11 88° | 0.65
4: H24-O1-C2-C3 -171°; O1-C2-C3-C4 165°; C3-C4-C5-C6 -131°; C7-C8-C9-N10 84°; C8-C9-N10-C11 77° | 0.67
5: H24-O1-C2-C3 -178°; O1-C2-C3-C4 -101°; C3-C4-C5-C6 -142°; C7-C8-C9-N10 -79°; C8-C9-N10-C11 91° | 0.92